# Computed bond strengths (isolated molecules, 298.15 K, ±0.5 kcal/mol)

## CSC(=O)COC(C)=O

| bond | radicals formed | bond dissociation enthalpy (kcal/mol) |
| --- | --- | --- |
| C-S | [CH3] + CC(=O)OCC(=O)[S] | 78.2 |
| C-S | C[S] + CC(=O)OC[C]=O | 75.4 |
| C-C | CS[C]=O + [CH2]OC(C)=O | 80.3 |
| C-O | [CH2]C(=O)SC + CC([O])=O | 81.6 |
| C-O | CSC(=O)C[O] + C[C]=O | 99.6 |
| C-C | CSC(=O)CO[C]=O + [CH3] | 95.7 |
| C-H | [CH2]SC(=O)COC(C)=O + [H] | 96.0 |
| C-H | CSC(=O)[CH]OC(C)=O + [H] | 91.6 |
| C-H | [CH2]C(=O)OCC(=O)SC + [H] | 99.3 |

## CSC(=O)CS(C)=O

| bond | radicals formed | bond dissociation enthalpy (kcal/mol) |
| --- | --- | --- |
| C-S | [CH3] + CS(=O)CC(=O)[S] | 76.4 |
| C-S | C[S] + CS(=O)C[C]=O | 75.5 |
| C-C | CS[C]=O + [CH2]S(C)=O | 80.9 |
| C-S | [CH2]C(=O)SC + C[S]=O | 47.2 |
| C-S | CSC(=O)C[S]=O + [CH3] | 55.6 |
| C-H | [CH2]SC(=O)CS(C)=O + [H] | 95.9 |
| C-H | CSC(=O)[CH]S(C)=O + [H] | 93.6 |
| C-H | [CH2]S(=O)CC(=O)SC + [H] | 101.9 |

## CSC(=O)Cc1ccco1

| bond | radicals formed | bond dissociation enthalpy (kcal/mol) |
| --- | --- | --- |
| C-S | [CH3] + O=C([S])Cc1ccco1 | 76.2 |
| C-S | C[S] + O=[C]Cc1ccco1 | 76.3 |
| C-C | CS[C]=O + [CH2]c1ccco1 | 66.9 |
| C-C | [CH2]C(=O)SC + [c]1ccco1 | 106.3 |
| C-H | [CH2]SC(=O)Cc1ccco1 + [H] | 95.7 |
| C-H | CSC(=O)[CH]c1ccco1 + [H] | 79.0 |
| C-H | CSC(=O)Cc1[c]cco1 + [H] | 120.1 |
| C-H | CSC(=O)Cc1c[c]co1 + [H] | 120.0 |
| C-H | CSC(=O)Cc1cc[c]o1 + [H] | 119.9 |

## CSC(C)=O

| bond | radicals formed | bond dissociation enthalpy (kcal/mol) |
| --- | --- | --- |
| C-S | [CH3] + CC(=O)[S] | 77.5 |
| C-S | C[S] + C[C]=O | 74.9 |
| C-C | CS[C]=O + [CH3] | 83.6 |
| C-H | [CH2]SC(C)=O + [H] | 95.6 |
| C-H | [CH2]C(=O)SC + [H] | 97.1 |

## CSCC(=O)C1CC1

| bond | radicals formed | bond dissociation enthalpy (kcal/mol) |
| --- | --- | --- |
| C-S | [CH3] + O=C(C[S])C1CC1 | 75.1 |
| C-S | C[S] + [CH2]C(=O)C1CC1 | 67.7 |
| C-C | [CH2]SC + O=[C]C1CC1 | 77.3 |
| C-C | CSC[C]=O + [CH]1CC1 | 96.5 |
| C-H | [CH2]SCC(=O)C1CC1 + [H] | 94.4 |
| C-H | CS[CH]C(=O)C1CC1 + [H] | 84.4 |
| C-H | CSCC(=O)[C]1CC1 + [H] | 105.2 |
| C-H | CSCC(=O)C1[CH]C1 + [H] | 109.4 |

## CSCC(=O)CC#N

| bond | radicals formed | bond dissociation enthalpy (kcal/mol) |
| --- | --- | --- |
| C-S | [CH3] + N#CCC(=O)C[S] | 75.3 |
| C-S | C[S] + [CH2]C(=O)CC#N | 67.0 |
| C-C | [CH2]SC + N#CC[C]=O | 79.1 |
| C-C | CSC[C]=O + [CH2]C#N | 75.6 |
| C-C | [CH2]C(=O)CSC + [C]#N | 112.3 |
| C-H | [CH2]SCC(=O)CC#N + [H] | 94.5 |
| C-H | CS[CH]C(=O)CC#N + [H] | 83.0 |
| C-H | CSCC(=O)[CH]C#N + [H] | 89.3 |